Vibrations of C=C/C=C/O[C@@H](S)C=C, C7H10OS (computed, gas phase, harmonic)

Vibrational wavenumbers, cm⁻¹: 53, 97, 109, 121, 175, 223, 231, 246, 311, 344, 416, 463, 539, 610, 664, 674, 732, 839, 905, 915, 942, 952, 969, 981, 1014, 1021, 1027, 1138, 1188, 1224, 1278, 1302, 1320, 1322, 1364, 1373, 1448, 1462, 1650, 1690, 1703, 2705, 3042, 3147, 3154, 3164, 3187, 3188, 3200, 3245, 3262
Zero-point energy: 397 kJ/mol
Entropy at 298.15 K (vibrations below 60 cm^-1 counted as 60): 421.9 J/(mol K)
Rotational constants (GHz): 2.615, 0.687, 0.580